# Reaction enthalpies from bond strengths (computed, isolated molecules, 298.15 K, bond dissociation enthalpies in kJ/mol, from a machine-learned potential, ±2 kJ/mol)

CC1CCC(=O)C(C#N)C1 + hydrogen peroxide (OO) → N#CC1CC(O)CCC1=O + methanol (CO); broken C-C in CC1CCC(=O)C(C#N)C1 376.9, O-O in hydrogen peroxide (OO) 209.5; formed C-O in N#CC1CC(O)CCC1=O 400.7, C-O in methanol (CO) 384.1; ΔH 586.4 - 784.8 = -198.4 kJ/mol

CC(=O)Oc1cc(C(F)(F)F)on1 + methane (C) → methyl acetate (COC(C)=O) + FC(F)(F)c1ccno1; broken O-C in CC(=O)Oc1cc(C(F)(F)F)on1 431.6, C-H in methane (C) 438.0; formed O-C in methyl acetate (COC(C)=O) 364.8, C-H in FC(F)(F)c1ccno1 493.4; ΔH 869.6 - 858.2 = 11.4 kJ/mol

CC(C)C1CCC(=O)C(S)C1 + hydrogen chloride (Cl) → CC(C)C1CCC(=O)C(Cl)C1 + hydrogen sulfide (S); broken C-S in CC(C)C1CCC(=O)C(S)C1 275.8, Cl-H in hydrogen chloride (Cl) 431.1; formed C-Cl in CC(C)C1CCC(=O)C(Cl)C1 313.8, S-H in hydrogen sulfide (S) 380.5; ΔH 706.9 - 694.3 = 12.6 kJ/mol